# Computed conformers (gas phase, atoms numbered as in the SMILES, hydrogens last, from a machine-learned potential, ±0.004 eV)

## COC[N@@]1C[C@@H]1S(C)(=O)=O

| conformer | shape | relative energy (eV) |
| --- | --- | --- |
| 1 | C1-O2-C3-N4 -73°; O2-C3-N4-C5 -153°; C5-C6-S7-C8 -129° | 0.000 |
| 2 | C1-O2-C3-N4 -177°; O2-C3-N4-C5 -33°; C5-C6-S7-C8 -31° | 0.058 |
| 3 | C1-O2-C3-N4 -179°; O2-C3-N4-C5 -34°; C5-C6-S7-C8 96° | 0.090 |
| 4 | C1-O2-C3-N4 -62°; O2-C3-N4-C5 -139°; C5-C6-S7-C8 102° | 0.105 |

## COC[N@@]1C[C@H]1S(C)(=O)=O

| conformer | shape | relative energy (eV) |
| --- | --- | --- |
| 1 | C1-O2-C3-N4 -67°; O2-C3-N4-C5 -158°; C5-C6-S7-C8 143° | 0.000 |
| 2 | C1-O2-C3-N4 177°; O2-C3-N4-C5 -145°; C5-C6-S7-C8 154° | 0.076 |
| 3 | C1-O2-C3-N4 68°; O2-C3-N4-C5 94°; C5-C6-S7-C8 147° | 0.098 |
| 4 | C1-O2-C3-N4 -161°; O2-C3-N4-C5 -20°; C5-C6-S7-C8 -10° | 0.130 |
| 5 | C1-O2-C3-N4 -66°; O2-C3-N4-C5 119°; C5-C6-S7-C8 152° | 0.148 |

## COC[N@@]1C[C@H]1[Si](C)(C)C

| conformer | shape | relative energy (eV) |
| --- | --- | --- |
| 1 | C1-O2-C3-N4 -63°; O2-C3-N4-C5 -137°; C5-C6-Si7-C8 -84° | 0.000 |
| 2 | C1-O2-C3-N4 -63°; O2-C3-N4-C5 -140°; C5-C6-Si7-C8 157° | 0.001 |
| 3 | C1-O2-C3-N4 67°; O2-C3-N4-C5 85°; C5-C6-Si7-C8 4° | 0.040 |
| 4 | C1-O2-C3-N4 103°; O2-C3-N4-C5 -28°; C5-C6-Si7-C8 -8° | 0.051 |
| 5 | C1-O2-C3-N4 -65°; O2-C3-N4-C5 106°; C5-C6-Si7-C8 -97° | 0.100 |

## COC[N@@]1C[C@@H]1c1ccco1

| conformer | shape | relative energy (eV) |
| --- | --- | --- |
| 1 | C1-O2-C3-N4 -66°; O2-C3-N4-C5 -152°; C5-C6-C7-C8 -66° | 0.000 |
| 2 | C1-O2-C3-N4 66°; O2-C3-N4-C5 88°; C5-C6-C7-C8 -68° | 0.001 |
| 3 | C1-O2-C3-N4 179°; O2-C3-N4-C5 -34°; C5-C6-C7-C8 -68° | 0.006 |
| 4 | C1-O2-C3-N4 -64°; O2-C3-N4-C5 -149°; C5-C6-C7-C8 22° | 0.028 |
| 5 | C1-O2-C3-N4 65°; O2-C3-N4-C5 -169°; C5-C6-C7-C8 -69° | 0.034 |

## COC[N@@]1C[C@H]1c1ccco1

| conformer | shape | relative energy (eV) |
| --- | --- | --- |
| 1 | C1-O2-C3-N4 66°; O2-C3-N4-C5 88°; C5-C6-C7-C8 -26° | 0.000 |
| 2 | C1-O2-C3-N4 -67°; O2-C3-N4-C5 -158°; C5-C6-C7-C8 179° | 0.002 |
| 3 | C1-O2-C3-N4 66°; O2-C3-N4-C5 93°; C5-C6-C7-C8 -176° | 0.004 |
| 4 | C1-O2-C3-N4 70°; O2-C3-N4-C5 -173°; C5-C6-C7-C8 -4° | 0.027 |

## CO[N@@]1C[C@@H]1C1CC1

| conformer | shape | relative energy (eV) |
| --- | --- | --- |
| 1 | C1-O2-N3-C4 -165°; C4-C5-C6-C7 -52° | 0.000 |
| 2 | C1-O2-N3-C4 -164°; C4-C5-C6-C7 -173° | 0.043 |
| 3 | C1-O2-N3-C4 -170°; C4-C5-C6-C7 56° | 0.045 |
| 4 | C1-O2-N3-C4 149°; C4-C5-C6-C7 59° | 0.068 |

19
CO[N@@]1C[C@@H]1C1CC1 conformer 1, 0.000 eV
C -2.4804 0.8889 -0.3342
O -2.1671 -0.4348 0.0443
N -0.8397 -0.4093 0.5931
C -0.3803 -1.7979 0.6553
C 0.1139 -0.9114 -0.4218
C 1.4777 -0.3152 -0.3999
C 1.9490 0.4326 0.8127
C 1.6334 1.1780 -0.4552
H -2.4044 1.5629 0.5194
H -3.5034 0.8624 -0.6995
H -1.8180 1.2377 -1.1311
H -1.1256 -2.5366 0.4023
H 0.2550 -2.0133 1.5018
H -0.3380 -1.0606 -1.3937
H 2.2230 -0.8977 -0.9252
H 2.9845 0.3286 1.0970
H 1.2455 0.5389 1.6242
H 0.7242 1.7610 -0.4603
H 2.4508 1.5858 -1.0291

19
CO[N@@]1C[C@@H]1C1CC1 conformer 2, 0.043 eV
C 1.9703 -0.0074 -2.0218
O 2.2117 -0.4209 -0.6930
N 1.0061 -1.0562 -0.2347
C 1.1025 -1.1478 1.2246
C 0.2491 -0.1060 0.6131
C -1.2290 -0.2094 0.5662
C -2.0031 0.8095 -0.2194
C -2.0454 0.8287 1.2841
H 1.6966 -0.8576 -2.6463
H 2.8992 0.4333 -2.3738
H 1.1727 0.7396 -2.0615
H 2.0500 -0.8420 1.6424
H 0.6543 -2.0375 1.6428
H 0.6602 0.8966 0.6140
H -1.6132 -1.2198 0.5637
H -2.8835 0.4800 -0.7486
H -1.4377 1.5860 -0.7138
H -1.5070 1.6174 1.7890
H -2.9538 0.5136 1.7729

19
CO[N@@]1C[C@@H]1C1CC1 conformer 3, 0.045 eV
C 2.7291 -0.4398 -1.3681
O 1.9429 0.7197 -1.1857
N 1.1005 0.4727 -0.0480
C 0.1195 1.5563 -0.0032
C -0.2885 0.2257 -0.5066
C -1.1113 -0.7321 0.2762
C -2.4563 -0.2954 0.7946
C -1.3242 -0.5438 1.7485
H 3.4023 -0.2195 -2.1922
H 3.2992 -0.6631 -0.4664
H 2.1071 -1.3011 -1.6244
H 0.2630 2.3352 -0.7372
H -0.1416 1.8825 0.9928
H -0.3725 0.1607 -1.5838
H -1.0396 -1.7580 -0.0594
H -3.2692 -1.0039 0.7682
H -2.7364 0.7315 0.6111
H -1.3611 -1.4338 2.3567
H -0.8629 0.3063 2.2267

19
CO[N@@]1C[C@@H]1C1CC1 conformer 4, 0.068 eV
C 1.9456 1.6374 2.0348
O 1.1598 0.4653 1.9423
N 0.8624 0.2677 0.5479
C 0.7359 -1.1765 0.3093
C -0.4750 -0.3326 0.4295
C -1.3182 0.0740 -0.7245
C -1.9624 -0.9935 -1.5681
C -0.8619 -0.1434 -2.1356
H 2.8674 1.5354 1.4617
H 2.1784 1.7531 3.0907
H 1.3950 2.5093 1.6805
H 0.9809 -1.8032 1.1531
H 1.0975 -1.5054 -0.6541
H -0.9849 -0.4134 1.3811
H -1.9052 0.9658 -0.5506
H -2.9696 -0.8310 -1.9187
H -1.7212 -2.0171 -1.3217
H -1.1261 0.6099 -2.8610
H 0.1016 -0.6018 -2.2966